## Electron affinities of radicals, calculated (gas phase, 298.15 K, from a machine-learned potential, ±0.6 kcal/mol)

| radical | anion | electron affinity (kcal/mol) |
| --- | --- | --- |
| [CH2]C(=O)NCC(=O)C=C(O)C(=C)C | C=C(C)C(O)=CC(=O)CNC([CH2-])=O | 43.6 |
| C=C(C)C(O)=CC(=O)[CH]NC(C)=O | C=C(C)C(O)=CC(=O)[CH-]NC(C)=O | 52.1 |
| C=C(C)C(O)=CC(=O)C[N]C(C)=O | C=C(C)C(O)=CC(=O)C[N-]C(C)=O | 74.0 |
| C=C(C)C([O])=CC(=O)CNC(C)=O | C=C(C)C([O-])=CC(=O)CNC(C)=O | 77.0 |